Vibrations, calculated (gas phase, harmonic):

F/C=C/C=C\Cl, C4H4ClF:

Frequencies (harmonic, cm-1): 120, 127, 222, 281, 483, 504, 615, 732, 786, 847, 924, 964, 1124, 1156, 1235, 1265, 1342, 1382, 1637, 1714, 3171, 3208, 3213, 3236
Zero-point energy: 181.2 kJ/mol
Entropy at 298.15 K (vibrations below 60 cm^-1 counted as 60): 335.9 J/(mol K)
Rotational constants (GHz): 8.717, 1.115, 0.988

F/C=C\C=C/Cl, C4H4ClF:

Frequencies (harmonic, cm-1): 68, 149, 206, 316, 538, 557, 738, 743, 771, 800, 926, 956, 1010, 1131, 1228, 1267, 1347, 1430, 1629, 1710, 3193, 3213, 3236, 3240
Zero-point energy: 181.8 kJ/mol
Entropy at 298.15 K (vibrations below 60 cm^-1 counted as 60): 336.2 J/(mol K)
Rotational constants (GHz): 11.424, 1.136, 1.033

F/C=C/C=C\c1ccccc1, C10H9F:

Frequencies (harmonic, cm-1): 40, 70, 142, 173, 193, 270, 303, 413, 437, 484, 525, 551, 626, 687, 712, 745, 786, 829, 848, 862, 937, 947, 991, 996, 1008, 1018, 1050, 1098, 1109, 1151, 1173, 1200, 1218, 1258, 1268, 1326, 1342, 1358, 1447, 1481, 1532, 1621, 1646, 1659, 1710, 3150, 3169, 3175, 3183, 3192, 3200, 3204, 3210, 3211
Zero-point energy: 418.3 kJ/mol
Entropy at 298.15 K (vibrations below 60 cm^-1 counted as 60): 407.4 J/(mol K)
Rotational constants (GHz): 2.459, 0.521, 0.453

F/C=C/C=C/c1cccs1, C8H7FS:

Frequencies (harmonic, cm-1): 51, 74, 92, 162, 200, 293, 307, 362, 418, 511, 554, 584, 654, 701, 706, 767, 808, 835, 869, 872, 915, 921, 987, 1064, 1099, 1136, 1168, 1234, 1236, 1267, 1316, 1328, 1346, 1398, 1473, 1559, 1666, 1706, 3144, 3155, 3184, 3209, 3216, 3226, 3255
Zero-point energy: 329.2 kJ/mol
Entropy at 298.15 K (vibrations below 60 cm^-1 counted as 60): 408.1 J/(mol K)
Rotational constants (GHz): 4.596, 0.406, 0.373

F/C=C/C=C\c1cccs1, C8H7FS:

Frequencies (harmonic, cm-1): 38, 72, 148, 173, 196, 276, 280, 450, 497, 530, 539, 587, 630, 710, 755, 770, 802, 844, 858, 871, 918, 946, 990, 1061, 1094, 1112, 1144, 1154, 1244, 1265, 1283, 1341, 1393, 1442, 1479, 1565, 1645, 1707, 3156, 3176, 3201, 3212, 3216, 3229, 3257
Zero-point energy: 330.5 kJ/mol
Entropy at 298.15 K (vibrations below 60 cm^-1 counted as 60): 403.1 J/(mol K)
Rotational constants (GHz): 2.769, 0.516, 0.451

F/C=C\C=C\c1cccs1, C8H7FS:

Frequencies (harmonic, cm-1): 40, 73, 110, 152, 190, 299, 306, 409, 454, 532, 589, 635, 669, 708, 747, 771, 771, 829, 870, 873, 914, 916, 986, 1018, 1064, 1099, 1153, 1229, 1240, 1261, 1307, 1326, 1382, 1426, 1473, 1558, 1659, 1702, 3151, 3171, 3192, 3209, 3227, 3238, 3255
Zero-point energy: 330.1 kJ/mol
Entropy at 298.15 K (vibrations below 60 cm^-1 counted as 60): 405.3 J/(mol K)
Rotational constants (GHz): 3.486, 0.485, 0.426